Conformers, calculated (isolated molecules, atoms numbered as in the SMILES, hydrogens last, ±0.1 kcal/mol)

C=CC/C(=N\C)OC:

| conformer | shape | relative energy (kcal/mol) |
| --- | --- | --- |
| 1 | C1-C2-C3-C4 -4°; C2-C3-C4-N5 85°; C3-C4-O7-C8 178° | 0.00 |
| 2 | C1-C2-C3-C4 122°; C2-C3-C4-N5 -91°; C3-C4-O7-C8 -177° | 0.14 |

C[Si](C)(C)[C@@H]1C[C@@H](C(=O)[C@H]2CCO[C@@H]2C(F)(F)F)c2ccccc21:

| conformer | shape | relative energy (kcal/mol) |
| --- | --- | --- |
| 1 | C1-Si2-C5-C6 -174°; C6-C7-C8-O9 -124°; C7-C8-C10-C11 99°; O13-C14-C15-F16 61° | 0.00 |
| 2 | C1-Si2-C5-C6 -67°; C6-C7-C8-O9 -119°; C7-C8-C10-C11 105°; O13-C14-C15-F16 60° | 0.09 |
| 3 | C1-Si2-C5-C6 64°; C6-C7-C8-O9 -119°; C7-C8-C10-C11 108°; O13-C14-C15-F16 177° | 0.94 |
| 4 | C1-Si2-C5-C6 177°; C6-C7-C8-O9 115°; C7-C8-C10-C11 170°; O13-C14-C15-F16 57° | 1.39 |
| 5 | C1-Si2-C5-C6 -170°; C6-C7-C8-O9 14°; C7-C8-C10-C11 92°; O13-C14-C15-F16 -64° | 1.42 |

C[Si](C)(C)[C@@H]1C[C@H](C(=O)[C@@H]2CCO[C@@H]2C(F)(F)F)c2ccccc21:

| conformer | shape | relative energy (kcal/mol) |
| --- | --- | --- |
| 1 | C1-Si2-C5-C6 67°; C6-C7-C8-O9 138°; C7-C8-C10-C11 -146°; O13-C14-C15-F16 177° | 0.00 |
| 2 | C1-Si2-C5-C6 -171°; C6-C7-C8-O9 137°; C7-C8-C10-C11 -146°; O13-C14-C15-F16 -62° | 0.02 |
| 3 | C1-Si2-C5-C6 -48°; C6-C7-C8-O9 -95°; C7-C8-C10-C11 -166°; O13-C14-C15-F16 58° | 1.18 |